Calculated conformers of CC(=O)n1nc(N(C)[C@H](/C=C\CCO)P(C)C)cc1C=O (isolated molecules, atoms numbered as in the SMILES, hydrogens last, from a machine-learned potential, ±0.4 kJ/mol)

| conformer | shape | ΔE (kJ/mol) |
| --- | --- | --- |
| 1 | C1-C2-N4-N5 2°; N5-C6-N7-C8 5°; C6-N7-C9-C10 -96°; N7-C9-C10-C11 107°; C10-C11-C12-C13 93° | 0.0 |
| 2 | C1-C2-N4-N5 1°; N5-C6-N7-C8 -164°; C6-N7-C9-C10 -89°; N7-C9-C10-C11 -97°; C10-C11-C12-C13 127° | 8.8 |
| 3 | C1-C2-N4-N5 -1°; N5-C6-N7-C8 166°; C6-N7-C9-C10 -149°; N7-C9-C10-C11 67°; C10-C11-C12-C13 -108° | 9.3 |
| 4 | C1-C2-N4-N5 4°; N5-C6-N7-C8 5°; C6-N7-C9-C10 -129°; N7-C9-C10-C11 104°; C10-C11-C12-C13 95° | 9.7 |
| 5 | C1-C2-N4-N5 1°; N5-C6-N7-C8 6°; C6-N7-C9-C10 -84°; N7-C9-C10-C11 -94°; C10-C11-C12-C13 124° | 10.8 |